Bonds broken and formed (calculated, isolated molecules, 298.15 K, bond dissociation enthalpies in kcal/mol, machine-learned potential, ±0.5 kcal/mol)

Brc1cocn1 + BrBr → Brc1coc(Br)n1 + Br: ΔH -5.9 kcal/mol
  broken: C-H in Brc1cocn1 119.6, Br-Br in BrBr 46.0
  formed: C-Br in Brc1coc(Br)n1 84.3, H-Br in Br 87.2